## Conformers (computed, gas phase, atoms numbered as in the SMILES, hydrogens last, machine-learned potential, ±0.004 eV)

### C(=N/c1nnon1)/[C@@]12CCN[C@@H]1SC[C@H]1CCCC[C@H]12

conformer	shape	energy above the lowest (eV)
1	C1-N2-C3-N4 -126°; N2-C1-C8-C9 41°	0.000
2	C1-N2-C3-N4 55°; N2-C1-C8-C9 38°	0.032
3	C1-N2-C3-N4 117°; N2-C1-C8-C9 80°	0.129
4	C1-N2-C3-N4 -123°; N2-C1-C8-C9 45°	0.157

### C[C@@H]1COC(=O)[C@@H]1c1ccc([N+](=O)[O-])cc1

conformer	shape	energy above the lowest (eV)
1	C5-C7-C8-C9 -24°; C10-C11-N12-O13 179°	0.000
2	C5-C7-C8-C9 150°; C10-C11-N12-O13 179°	0.023

### CC[C@@H]1OCN[C@@H](N)[C@@H]1S(C)(=O)=O

conformer	shape	energy above the lowest (eV)
1	C1-C2-C3-O4 -50°; N6-C7-N8-H24 -61°; C7-C9-S10-C11 79°; C2 on C3 axial; N8 on C7 equatorial; S10 on C9 equatorial	0.000
2	C1-C2-C3-O4 -52°; N6-C7-N8-H24 85°; C7-C9-S10-C11 -37°; C2 on C3 axial; N8 on C7 equatorial; S10 on C9 equatorial	0.033
3	C1-C2-C3-O4 -173°; N6-C7-N8-H24 60°; C7-C9-S10-C11 -84°; C2 on C3 equatorial; N8 on C7 axial; S10 on C9 axial	0.052
4	C1-C2-C3-O4 -70°; N6-C7-N8-H24 -52°; C7-C9-S10-C11 75°; C2 on C3 equatorial; N8 on C7 axial; S10 on C9 axial; hydrogen bond N6-H···O12 2.25 Å	0.058
5	C1-C2-C3-O4 -65°; N6-C7-N8-H24 60°; C7-C9-S10-C11 -82°; C2 on C3 equatorial; N8 on C7 axial; S10 on C9 axial	0.061

### CC[C@@H]1OCN[C@H](N)[C@H]1S(C)(=O)=O

conformer	shape	energy above the lowest (eV)
1	C1-C2-C3-O4 -65°; N6-C7-N8-H24 -58°; C7-C9-S10-C11 -81°; C2 on C3 equatorial; N8 on C7 equatorial; S10 on C9 equatorial	0.000
2	C1-C2-C3-O4 68°; N6-C7-N8-H24 -64°; C7-C9-S10-C11 -53°; C2 on C3 equatorial; N8 on C7 equatorial; S10 on C9 equatorial	0.011
3	C1-C2-C3-O4 -129°; N6-C7-N8-H24 56°; C7-C9-S10-C11 -153°; C2 on C3 equatorial; N8 on C7 equatorial; S10 on C9 equatorial; hydrogen bond N8-H···O13 2.05 Å	0.041
4	C1-C2-C3-O4 -164°; N6-C7-N8-H24 63°; C7-C9-S10-C11 69°; hydrogen bond N8-H···O12 2.28 Å	0.091
5	C1-C2-C3-O4 -56°; N6-C7-N8-H24 -58°; C7-C9-S10-C11 -142°; C2 on C3 equatorial; N8 on C7 equatorial; S10 on C9 equatorial; hydrogen bond N8-H···O13 2.10 Å	0.091